Reaction enthalpies from bond strengths (calculated, isolated molecules, 298.15 K, bond dissociation enthalpies in kcal/mol, ±0.5 kcal/mol)

CCCNC(=O)OCF + hydrogen ([H][H]) → OCF + CCCNC=O
Broken: O-C in CCCNC(=O)OCF 95.0, H-H in hydrogen ([H][H]) 104.1
Formed: O-H in OCF 104.2, C-H in CCCNC=O 94.1
ΔH = 199.1 - 198.3 = 0.8 kcal/mol

CCCNC(=O)OCN(C)C + methane (C) → CCCNC(=O)OCC + dimethylamine (CNC)
Broken: C-N in CCCNC(=O)OCN(C)C 83.7, C-H in methane (C) 104.7
Formed: C-C in CCCNC(=O)OCC 89.9, N-H in dimethylamine (CNC) 93.8
ΔH = 188.4 - 183.7 = 4.7 kcal/mol